Calculated reaction energies (isolated molecules, 298.15 K, ±3 kJ/mol)

reaction: heat of reaction (kJ/mol) | ΔG (kJ/mol) | log10 K
- CCCOc1ncon1 + C (methane) = CC (ethane) + CCOc1ncon1: 11 | 7 | -1.3
- CCCOc1ncon1 + ClCl (chlorine) = CCC(Cl)Oc1ncon1 + Cl (hydrogen chloride): -126 | -123 | 21.6
- CCCOc1ncon1 + ClCl (chlorine) = CCCOc1noc(Cl)n1 + Cl (hydrogen chloride): -107 | -105 | 18.4
- CCCOc1ncon1 + O[N+](=O)[O-] (nitric acid) = CCCOc1noc([N+](=O)[O-])n1 + O (water): -66 | -61 | 10.7
- CCCOc1ncon1 + ClCl (chlorine) = ClCCCOc1ncon1 + Cl (hydrogen chloride): -120 | -116 | 20.4
- O=C(NCC1CC1)NC[N+](=O)[O-] + ClCl (chlorine) = O=C(NC[N+](=O)[O-])NCC1(Cl)CC1 + Cl (hydrogen chloride): -132 | -127 | 22.2
- O=C(NCC1CC1)NC[N+](=O)[O-] + O (water) = NC[N+](=O)[O-] + O=C(O)NCC1CC1: 11 | 3 | -0.5
- O=C(NCC1CC1)NC[N+](=O)[O-] + [H][H] (hydrogen) = CC(C)CNC(=O)NC[N+](=O)[O-]: -160 | -126 | 22.2
- O=C(NCC1CC1)NC[N+](=O)[O-] + [H][H] (hydrogen) = CCCCNC(=O)NC[N+](=O)[O-]: -151 | -119 | 20.9
- O=C(NCC1CC1)NC[N+](=O)[O-] + 3 [H][H] (hydrogen) = NCNC(=O)NCC1CC1 + 2 O (water): -441 | -426 | 74.7
- O=C(NCC1CC1)NC[N+](=O)[O-] + ClCl (chlorine) = O=C(NCC1CC1Cl)NC[N+](=O)[O-] + Cl (hydrogen chloride): -119 | -115 | 20.2
- O=C(NCC1CC1)NC[N+](=O)[O-] + C (methane) = CC1CC1 (methylcyclopropane) + CNC(=O)NC[N+](=O)[O-]: 21 | 10 | -1.7
- O=C(NCC1CC1)NC[N+](=O)[O-] + O (water) = NCC1CC1 (aminomethylcyclopropane) + O=C(O)NC[N+](=O)[O-]: 23 | 17 | -2.9
- C#Cc1cc[nH]n1 + O[N+](=O)[O-] (nitric acid) = C#Cc1cc([N+](=O)[O-])[nH]n1 + O (water): -106 | -100 | 17.6
- C#Cc1cc[nH]n1 + [H][H] (hydrogen) = C=Cc1cc[nH]n1: -181 | -145 | 25.3
- C#Cc1cc[nH]n1 + ClCl (chlorine) = C#Cc1cc(Cl)[nH]n1 + Cl (hydrogen chloride): -108 | -106 | 18.6
- C#Cc1cc[nH]n1 + O[N+](=O)[O-] (nitric acid) = C#Cc1n[nH]cc1[N+](=O)[O-] + O (water): -104 | -99 | 17.3
- C#Cc1cc[nH]n1 + ClCl (chlorine) = C#Cc1n[nH]cc1Cl + Cl (hydrogen chloride): -105 | -104 | 18.2
- NCNC(=O)NCBr + N (ammonia) = NCNC(=O)NCN + Br (hydrogen bromide): 10 | 14 | -2.4
- NCNC(=O)NCBr + ClCl (chlorine) = NC(Cl)NC(=O)NCBr + Cl (hydrogen chloride): -135 | -131 | 23.0
- NCNC(=O)NCBr + ClCl (chlorine) = NCNC(=O)NC(Cl)Br + Cl (hydrogen chloride): -106 | -102 | 18.0
- NCNC(=O)NCBr + O (water) = NCN + O=C(O)NCBr: 23 | 17 | -3.0
- NCNC(=O)NCBr + O (water) = NCBr + NCNC(=O)O: 2 | -6 | 1.1
- NCNC(=O)NCBr + Cl (hydrogen chloride) = NCNC(=O)NCCl + Br (hydrogen bromide): 12 | 11 | -2.0
- C[Si](C)(C)C1=CC1 + Br (hydrogen bromide) = C[Si](C)(C)C1(Br)CC1: -155 | -104 | 18.3
- C[Si](C)(C)C1=CC1 + Cl (hydrogen chloride) = C[Si](C)(C)C1(Cl)CC1: -145 | -95 | 16.6
- C[Si](C)(C)C1=CC1 + [H][H] (hydrogen) = C[Si](C)(C)C1CC1 (trimethylsilylcyclopropane): -203 | -162 | 28.4
- C[Si](C)(C)C1=CC1 + O (water) = C[Si](C)(C)C1(O)CC1: -113 | -61 | 10.7
- C[Si](C)(C)C1=CC1 + Cl (hydrogen chloride) = C[Si](C)(C)C1CC1Cl: -139 | -90 | 15.8
- C[Si](C)(C)C1=CC1 + Br (hydrogen bromide) = C[Si](C)(C)C1CC1Br: -146 | -97 | 17.1
- C[Si](C)(C)C1=CC1 + ClCl (chlorine) = C[Si](C)(CCl)C1=CC1 + Cl (hydrogen chloride): -106 | -105 | 18.3
- C[Si](C)(C)C1=CC1 + O (water) = C[Si](C)(C)C1CC1O: -120 | -68 | 11.9
- NC(=O)c1cn[nH]c1C(=O)O = NC(=O)c1cn[nH]c1 + O=C=O (carbon dioxide): 2 | -47 | 8.2
- NC(=O)c1cn[nH]c1C(=O)O + ClCl (chlorine) = NC(=O)c1c(Cl)n[nH]c1C(=O)O + Cl (hydrogen chloride): -117 | -113 | 19.7
- NC(=O)c1cn[nH]c1C(=O)O + O[N+](=O)[O-] (nitric acid) = NC(=O)c1c([N+](=O)[O-])n[nH]c1C(=O)O + O (water): -98 | -89 | 15.6
- NC(=O)c1cn[nH]c1C(=O)O + C (methane) = Cc1cn[nH]c1C(=O)O + NC=O (formamide): 55 | 40 | -7.0
- NC(=O)c1cn[nH]c1C(=O)O + CO (methanol) = COC(=O)c1[nH]ncc1C(N)=O + O (water): -7 | -2 | 0.4
- NC(=O)c1cn[nH]c1C(=O)O + C (methane) = Cc1[nH]ncc1C(N)=O + O=CO (formic acid): 50 | 35 | -6.2
- NC(=O)c1cn[nH]c1C(=O)O + O (water) = N (ammonia) + O=C(O)c1cn[nH]c1C(=O)O: 12 | 14 | -2.4
- NC(=O)c1cn[nH]c1C(=O)O + CN (methylamine) = CNC(=O)c1[nH]ncc1C(N)=O + O (water): -38 | -37 | 6.4